## Deprotonation enthalpies (calculated, isolated molecules, 298.15 K, ±0.6 kcal/mol)

### NC(=O)c1ccc2cc(CO)oc2c1

ion formed	atom	deprotonation enthalpy (kcal/mol)
[NH-]C(=O)c1ccc2cc(CO)oc2c1	N	351.2
NC(=O)c1ccc2cc(C[O-])oc2c1	O	360.5

### NC(=O)c1ccc2cc(Cl)oc2c1

ion formed	atom	deprotonation enthalpy (kcal/mol)
[NH-]C(=O)c1ccc2cc(Cl)oc2c1	N	350.2

### NC(=O)c1ccc2cc(F)oc2c1

ion formed	atom	deprotonation enthalpy (kcal/mol)
[NH-]C(=O)c1ccc2cc(F)oc2c1	N	350.9

### NC(=O)c1ccc2cc([N+](=O)[O-])oc2c1

ion formed	atom	deprotonation enthalpy (kcal/mol)
[NH-]C(=O)c1ccc2cc([N+](=O)[O-])oc2c1	N	343.1